Calculated bond strengths (gas phase, 298.15 K, machine-learned potential, ±0.02 eV)

COC(=O)CC(=O)C=CCCN

bond,radicals formed,bond dissociation enthalpy (eV)
C-H,COC(=O)CC(=O)C=[C]CCN + [H] (hydrogen atom),4.680
C-H,COC(=O)CC(=O)[C]=CCCN + [H] (hydrogen atom),4.644
C-C,[CH]=CC(=O)CC(=O)OC + [CH2]CN,4.448
N-H,COC(=O)CC(=O)C=CCC[NH] + [H] (hydrogen atom),4.341
C-H,[CH2]OC(=O)CC(=O)C=CCCN + [H] (hydrogen atom),4.331
C-O,C[O] (methoxy radical) + NCCC=CC(=O)C[C]=O,4.322
C-C,COC(=O)C[C]=O + [CH]=CCCN,4.249
C-H,COC(=O)[CH]C(=O)C=CCCN + [H] (hydrogen atom),4.060
C-H,COC(=O)CC(=O)C=CC[CH]N + [H] (hydrogen atom),3.957
C-O,[CH3] (methyl radical) + NCCC=CC(=O)CC([O])=O,3.854
C-C,CO[C]=O + [CH2]C(=O)C=CCCN,3.768
C-N,[CH2]CC=CC(=O)CC(=O)OC + [NH2] (amino radical),3.751
C-H,COC(=O)CC(=O)C=C[CH]CN + [H] (hydrogen atom),3.649
C-C,[CH2]C(=O)OC + NCCC=C[C]=O,3.386
C-C,[CH2]C=CC(=O)CC(=O)OC + [CH2]N,2.864

COC(=O)CC(=O)C=CCCc1ccccc1

bond,radicals formed,bond dissociation enthalpy (eV)
C-H,COC(=O)CC(=O)C=CCCc1[c]cccc1 + [H] (hydrogen atom),4.923
C-H,COC(=O)CC(=O)C=CCCc1cc[c]cc1 + [H] (hydrogen atom),4.893
C-H,COC(=O)CC(=O)C=CCCc1c[c]ccc1 + [H] (hydrogen atom),4.849
C-H,COC(=O)CC(=O)[C]=CCCc1ccccc1 + [H] (hydrogen atom),4.733
C-H,COC(=O)CC(=O)C=[C]CCc1ccccc1 + [H] (hydrogen atom),4.648
C-C,[CH2]CC=CC(=O)CC(=O)OC + [c]1ccccc1 (phenyl radical),4.518
C-C,[CH]=CC(=O)CC(=O)OC + [CH2]Cc1ccccc1,4.481
C-O,C[O] (methoxy radical) + O=[C]CC(=O)C=CCCc1ccccc1,4.366
C-H,[CH2]OC(=O)CC(=O)C=CCCc1ccccc1 + [H] (hydrogen atom),4.311
C-C,COC(=O)C[C]=O + [CH]=CCCc1ccccc1,4.294
C-H,COC(=O)[CH]C(=O)C=CCCc1ccccc1 + [H] (hydrogen atom),4.061
C-H,COC(=O)CC(=O)C=CC[CH]c1ccccc1 + [H] (hydrogen atom),3.904
C-C,CO[C]=O + [CH2]C(=O)C=CCCc1ccccc1,3.815
C-O,[CH3] (methyl radical) + [O]C(=O)CC(=O)C=CCCc1ccccc1,3.811
C-H,COC(=O)CC(=O)C=C[CH]Cc1ccccc1 + [H] (hydrogen atom),3.665
C-C,[CH2]C(=O)OC + O=[C]C=CCCc1ccccc1,3.424
C-C,[CH2]C=CC(=O)CC(=O)OC + [CH2]c1ccccc1 (benzyl radical),2.680

COC(=O)CC(=O)C=CCN

bond,radicals formed,bond dissociation enthalpy (eV)
C-H,COC(=O)CC(=O)[C]=CCN + [H] (hydrogen atom),4.731
C-H,COC(=O)CC(=O)C=[C]CN + [H] (hydrogen atom),4.660
N-H,COC(=O)CC(=O)C=CC[NH] + [H] (hydrogen atom),4.387
C-O,C[O] (methoxy radical) + NCC=CC(=O)C[C]=O,4.360
C-H,[CH2]OC(=O)CC(=O)C=CCN + [H] (hydrogen atom),4.345
C-C,COC(=O)C[C]=O + [CH]=CCN,4.244
C-C,[CH]=CC(=O)CC(=O)OC + [CH2]N,4.091
C-H,COC(=O)[CH]C(=O)C=CCN + [H] (hydrogen atom),4.004
C-O,[CH3] (methyl radical) + NCC=CC(=O)CC([O])=O,3.832
C-C,CO[C]=O + [CH2]C(=O)C=CCN,3.729
C-C,[CH2]C(=O)OC + NCC=C[C]=O,3.376
C-H,COC(=O)CC(=O)C=C[CH]N + [H] (hydrogen atom),3.101
C-N,[CH2]C=CC(=O)CC(=O)OC + [NH2] (amino radical),2.976

COC(=O)CC(=O)C=CCN(C)C

bond,radicals formed,bond dissociation enthalpy (eV)
C-H,COC(=O)CC(=O)[C]=CCN(C)C + [H] (hydrogen atom),4.753
C-H,COC(=O)CC(=O)C=[C]CN(C)C + [H] (hydrogen atom),4.665
C-O,C[O] (methoxy radical) + CN(C)CC=CC(=O)C[C]=O,4.335
C-H,[CH2]OC(=O)CC(=O)C=CCN(C)C + [H] (hydrogen atom),4.317
C-C,COC(=O)C[C]=O + [CH]=CCN(C)C,4.246
C-C,[CH]=CC(=O)CC(=O)OC + [CH2]N(C)C,4.061
C-H,COC(=O)[CH]C(=O)C=CCN(C)C + [H] (hydrogen atom),4.049
C-H,[CH2]N(C)CC=CC(=O)CC(=O)OC + [H] (hydrogen atom),4.029
C-O,[CH3] (methyl radical) + CN(C)CC=CC(=O)CC([O])=O,3.830
C-C,CO[C]=O + [CH2]C(=O)C=CCN(C)C,3.748
C-N,C[N]CC=CC(=O)CC(=O)OC + [CH3] (methyl radical),3.454
C-C,[CH2]C(=O)OC + CN(C)CC=C[C]=O,3.393
C-H,COC(=O)CC(=O)C=C[CH]N(C)C + [H] (hydrogen atom),3.111
C-N,[CH2]C=CC(=O)CC(=O)OC + C[N]C,2.722

COC(=O)CC(=O)C=CCNC(C)=O

bond,radicals formed,bond dissociation enthalpy (eV)
C-H,COC(=O)CC(=O)C=[C]CNC(C)=O + [H] (hydrogen atom),4.672
N-H,COC(=O)CC(=O)C=CC[N]C(C)=O + [H] (hydrogen atom),4.637
C-H,COC(=O)CC(=O)[C]=CCNC(C)=O + [H] (hydrogen atom),4.585
C-O,C[O] (methoxy radical) + CC(=O)NCC=CC(=O)C[C]=O,4.332
C-H,[CH2]OC(=O)CC(=O)C=CCNC(C)=O + [H] (hydrogen atom),4.326
C-H,[CH2]C(=O)NCC=CC(=O)CC(=O)OC + [H] (hydrogen atom),4.269
C-C,COC(=O)C[C]=O + [CH]=CCNC(C)=O,4.222
C-N,COC(=O)CC(=O)C=CC[NH] + C[C]=O (acetyl radical),4.204
C-C,[CH]=CC(=O)CC(=O)OC + [CH2]NC(C)=O,4.103
C-H,COC(=O)[CH]C(=O)C=CCNC(C)=O + [H] (hydrogen atom),4.036
C-C,COC(=O)CC(=O)C=CCN[C]=O + [CH3] (methyl radical),3.858
C-O,[CH3] (methyl radical) + CC(=O)NCC=CC(=O)CC([O])=O,3.836
C-C,CO[C]=O + [CH2]C(=O)C=CCNC(C)=O,3.730
C-C,[CH2]C(=O)OC + CC(=O)NCC=C[C]=O,3.391
C-N,[CH2]C=CC(=O)CC(=O)OC + CC([NH])=O,3.380
C-H,COC(=O)CC(=O)C=C[CH]NC(C)=O + [H] (hydrogen atom),3.082

COC(=O)CC(=O)C=CCS

bond,radicals formed,bond dissociation enthalpy (eV)
C-H,COC(=O)CC(=O)[C]=CCS + [H] (hydrogen atom),4.758
C-H,COC(=O)CC(=O)C=[C]CS + [H] (hydrogen atom),4.708
C-O,C[O] (methoxy radical) + O=[C]CC(=O)C=CCS,4.352
C-H,[CH2]OC(=O)CC(=O)C=CCS + [H] (hydrogen atom),4.322
C-C,COC(=O)C[C]=O + [CH]=CCS,4.235
C-C,[CH]=CC(=O)CC(=O)OC + [CH2]S,4.138
C-H,COC(=O)[CH]C(=O)C=CCS + [H] (hydrogen atom),4.020
C-O,[CH3] (methyl radical) + [O]C(=O)CC(=O)C=CCS,3.847
S-H,COC(=O)CC(=O)C=CC[S] + [H] (hydrogen atom),3.807
C-C,CO[C]=O + [CH2]C(=O)C=CCS,3.757
C-H,COC(=O)CC(=O)C=C[CH]S + [H] (hydrogen atom),3.410
C-C,[CH2]C(=O)OC + O=[C]C=CCS,3.393
C-S,[CH2]C=CC(=O)CC(=O)OC + [SH] (sulfanyl radical),2.502

COC(=O)CC(=O)C=CCS(C)(=O)=O

bond,radicals formed,bond dissociation enthalpy (eV)
C-H,COC(=O)CC(=O)[C]=CCS(C)(=O)=O + [H] (hydrogen atom),4.764
C-H,COC(=O)CC(=O)C=[C]CS(C)(=O)=O + [H] (hydrogen atom),4.726
C-C,[CH]=CC(=O)CC(=O)OC + [CH2]S(C)(=O)=O,4.634
C-H,[CH2]S(=O)(=O)CC=CC(=O)CC(=O)OC + [H] (hydrogen atom),4.540
C-H,[CH2]OC(=O)CC(=O)C=CCS(C)(=O)=O + [H] (hydrogen atom),4.447
C-O,C[O] (methoxy radical) + CS(=O)(=O)CC=CC(=O)C[C]=O,4.438
C-C,COC(=O)C[C]=O + [CH]=CCS(C)(=O)=O,4.322
C-H,COC(=O)[CH]C(=O)C=CCS(C)(=O)=O + [H] (hydrogen atom),4.138
C-O,[CH3] (methyl radical) + CS(=O)(=O)CC=CC(=O)CC([O])=O,4.010
C-H,COC(=O)CC(=O)C=C[CH]S(C)(=O)=O + [H] (hydrogen atom),3.855
C-C,CO[C]=O + [CH2]C(=O)C=CCS(C)(=O)=O,3.822
C-C,[CH2]C(=O)OC + CS(=O)(=O)CC=C[C]=O,3.541
C-S,COC(=O)CC(=O)C=CC[S](=O)=O + [CH3] (methyl radical),3.249
C-S,[CH2]C=CC(=O)CC(=O)OC + C[S](=O)=O,2.483

COC(=O)CC(=O)C=CC[N+](=O)[O-]

bond,radicals formed,bond dissociation enthalpy (eV)
C-H,COC(=O)CC(=O)C=[C]C[N+](=O)[O-] + [H] (hydrogen atom),4.789
C-H,COC(=O)CC(=O)[C]=CC[N+](=O)[O-] + [H] (hydrogen atom),4.628
C-O,C[O] (methoxy radical) + O=[C]CC(=O)C=CC[N+](=O)[O-],4.366
C-H,[CH2]OC(=O)CC(=O)C=CC[N+](=O)[O-] + [H] (hydrogen atom),4.350
C-C,[CH]=CC(=O)CC(=O)OC + [CH2][N+](=O)[O-],4.323
C-C,COC(=O)C[C]=O + [CH]=CC[N+](=O)[O-],4.195
C-H,COC(=O)[CH]C(=O)C=CC[N+](=O)[O-] + [H] (hydrogen atom),4.020
C-O,[CH3] (methyl radical) + [O]C(=O)CC(=O)C=CC[N+](=O)[O-],3.874
C-C,CO[C]=O + [CH2]C(=O)C=CC[N+](=O)[O-],3.710
C-H,COC(=O)CC(=O)C=C[CH][N+](=O)[O-] + [H] (hydrogen atom),3.601
C-C,[CH2]C(=O)OC + O=[C]C=CC[N+](=O)[O-],3.435
C-N,[CH2]C=CC(=O)CC(=O)OC + O=[N+][O-],1.817